# Reaction enthalpies from bond strengths, calculated (isolated molecules, 298.15 K, bond dissociation enthalpies in kJ/mol, ±2 kJ/mol)

CC(C)c1cocc1C(C)(C)C + OO (hydrogen peroxide) → CC(C)O (2-propanol) + CC(C)(C)c1cocc1O
Broken: C-C in CC(C)c1cocc1C(C)(C)C 439.7, O-O in OO (hydrogen peroxide) 209.5
Formed: C-O in CC(C)O (2-propanol) 398.9, C-O in CC(C)(C)c1cocc1O 471.7
ΔH = 649.2 - 870.6 = -221.4 kJ/mol

CC#CCc1cccc(OC(C)=O)c1 + OO (hydrogen peroxide) → CC#CO + CC(=O)Oc1cccc(CO)c1
Broken: C-C in CC#CCc1cccc(OC(C)=O)c1 464.5, O-O in OO (hydrogen peroxide) 209.5
Formed: C-O in CC#CO 504.0, C-O in CC(=O)Oc1cccc(CO)c1 340.9
ΔH = 674.0 - 844.9 = -170.9 kJ/mol

CP(C)NC(C(=O)O)C(F)F + N (ammonia) → NC(C(=O)O)C(F)F + CP(C)N
Broken: C-N in CP(C)NC(C(=O)O)C(F)F 299.1, N-H in N (ammonia) 448.6
Formed: C-N in NC(C(=O)O)C(F)F 354.8, N-H in CP(C)N 385.3
ΔH = 747.7 - 740.1 = 7.6 kJ/mol